**Conformers (calculated, gas phase, atoms numbered as in the SMILES, hydrogens last, ±0.4 kJ/mol)**

**C#C[C@]1(C(C)C)CCC[C@H](/N=C\[C@H]2CCOC2)[C@H](NN)C1**

conformer	shape	ΔE (kJ/mol)
1	C2-C3-C4-C5 56°; C9-C10-N11-C12 137°; N11-C12-C13-C14 119°; C10-C18-N19-N20 78°; C18-N19-N20-H47 30°	0.0
2	C2-C3-C4-C5 178°; C9-C10-N11-C12 95°; N11-C12-C13-C14 126°; C10-C18-N19-N20 58°; C18-N19-N20-H47 82°	5.2
3	C2-C3-C4-C5 57°; C9-C10-N11-C12 96°; N11-C12-C13-C14 82°; C10-C18-N19-N20 -68°; C18-N19-N20-H47 19°; hydrogen bond N20-H···N11 2.25 Å	8.8
4	C2-C3-C4-C5 65°; C9-C10-N11-C12 96°; N11-C12-C13-C14 106°; C10-C18-N19-N20 68°; C18-N19-N20-H47 87°; hydrogen bond N20-H···N11 2.13 Å	8.9

**C#C[C@]1(C(C)C)CCC[C@H](/N=C\[C@@H]2CCOC2)[C@@H](NN)C1**

conformer	shape	ΔE (kJ/mol)
1	C2-C3-C4-C5 -54°; C9-C10-N11-C12 91°; N11-C12-C13-C14 -137°; C10-C18-N19-N20 56°; C18-N19-N20-H47 -94°	0.0
2	C2-C3-C4-C5 64°; C9-C10-N11-C12 102°; N11-C12-C13-C14 -157°; C10-C18-N19-N20 -172°; C18-N19-N20-H47 -161°	0.5
3	C2-C3-C4-C5 -55°; C9-C10-N11-C12 136°; N11-C12-C13-C14 -132°; C10-C18-N19-N20 -93°; C18-N19-N20-H47 72°	2.3
4	C2-C3-C4-C5 49°; C9-C10-N11-C12 138°; N11-C12-C13-C14 -128°; C10-C18-N19-N20 -164°; C18-N19-N20-H47 85°	2.4
5	C2-C3-C4-C5 67°; C9-C10-N11-C12 93°; N11-C12-C13-C14 -167°; C10-C18-N19-N20 57°; C18-N19-N20-H47 -98°	5.4

**C#C[C@]1(C(C)C)CCC[C@@H](/N=C/[C@H]2CCOC2)[C@H](NN)C1**

conformer	shape	ΔE (kJ/mol)
1	C2-C3-C4-C5 -62°; C9-C10-N11-C12 -118°; N11-C12-C13-C14 118°; C10-C18-N19-N20 75°; C18-N19-N20-H47 88°; hydrogen bond N20-H···N11 2.14 Å	0.0
2	C2-C3-C4-C5 49°; C9-C10-N11-C12 -107°; N11-C12-C13-C14 118°; C10-C18-N19-N20 -60°; C18-N19-N20-H47 90°	1.3
3	C2-C3-C4-C5 170°; C9-C10-N11-C12 -101°; N11-C12-C13-C14 -119°; C10-C18-N19-N20 167°; C18-N19-N20-H47 -88°; hydrogen bond N19-H···N11 2.18 Å	2.5
4	C2-C3-C4-C5 -67°; C9-C10-N11-C12 -106°; N11-C12-C13-C14 118°; C10-C18-N19-N20 165°; C18-N19-N20-H47 87°	6.8
5	C2-C3-C4-C5 -58°; C9-C10-N11-C12 -127°; N11-C12-C13-C14 118°; C10-C18-N19-N20 74°; C18-N19-N20-H47 -156°	7.1

**C#C[C@]1([C@H](C)CC#N)CCN[C@@H]([C@H](C#N)Nc2cnnnc2)C1**

conformer	shape	ΔE (kJ/mol)
1	C2-C3-C4-C5 66°; C3-C4-C6-C7 -173°; N11-C12-C13-C14 66°; C12-C13-N16-C17 -178°; C13-N16-C17-C18 -167°; C2 on C3 axial; C4 on C3 equatorial; C13 on C12 equatorial	0.0
2	C2-C3-C4-C5 -54°; C3-C4-C6-C7 -168°; N11-C12-C13-C14 66°; C12-C13-N16-C17 -178°; C13-N16-C17-C18 -168°; C2 on C3 axial; C4 on C3 equatorial; C13 on C12 equatorial	7.4
3	C2-C3-C4-C5 65°; C3-C4-C6-C7 -174°; N11-C12-C13-C14 60°; C12-C13-N16-C17 -72°; C13-N16-C17-C18 -25°; C2 on C3 axial; C4 on C3 equatorial; C13 on C12 equatorial	8.1
4	C2-C3-C4-C5 64°; C3-C4-C6-C7 -174°; N11-C12-C13-C14 63°; C12-C13-N16-C17 -84°; C13-N16-C17-C18 -33°; C2 on C3 axial; C4 on C3 equatorial; C13 on C12 equatorial	8.8
5	C2-C3-C4-C5 61°; C3-C4-C6-C7 -83°; N11-C12-C13-C14 61°; C12-C13-N16-C17 -71°; C13-N16-C17-C18 158°; C2 on C3 axial; C4 on C3 equatorial; C13 on C12 equatorial	10.7

**C#C[C@]1([C@@H](C)CC#N)CCN[C@H]([C@@H](C#N)Nc2cnnnc2)C1**

conformer	shape	ΔE (kJ/mol)
1	C2-C3-C4-C5 -66°; C3-C4-C6-C7 172°; N11-C12-C13-C14 50°; C12-C13-N16-C17 162°; C13-N16-C17-C18 170°; C2 on C3 axial; C4 on C3 equatorial; C13 on C12 axial	0.0
2	C2-C3-C4-C5 -45°; C3-C4-C6-C7 -53°; N11-C12-C13-C14 66°; C12-C13-N16-C17 -56°; C13-N16-C17-C18 -23°; C2 on C3 axial; C4 on C3 equatorial; C13 on C12 axial	5.0
3	C2-C3-C4-C5 69°; C3-C4-C6-C7 -69°; N11-C12-C13-C14 50°; C12-C13-N16-C17 162°; C13-N16-C17-C18 170°; C2 on C3 axial; C4 on C3 equatorial; C13 on C12 axial	8.1
4	C2-C3-C4-C5 -58°; C3-C4-C6-C7 -74°; N11-C12-C13-C14 50°; C12-C13-N16-C17 165°; C13-N16-C17-C18 168°; C2 on C3 axial; C4 on C3 equatorial; C13 on C12 axial	8.6
5	C2-C3-C4-C5 -68°; C3-C4-C6-C7 174°; N11-C12-C13-C14 -177°; C12-C13-N16-C17 165°; C13-N16-C17-C18 21°; hydrogen bond N16-H···N11 2.22 Å	17.8

**C#C[C@]1([C@H](C)CCN)CC[C@H](S[C@H]2C[C@H]2Cc2cccnc2)CS1**

conformer	shape	ΔE (kJ/mol)
1	C2-C3-C4-C5 -173°; C3-C4-C6-C7 -156°; C4-C6-C7-N8 -180°; C6-C7-N8-H34 -56°; C10-C11-S12-C13 -71°; C2 on C3 axial; C4 on C3 equatorial; S12 on C11 equatorial	0.0
2	C2-C3-C4-C5 -59°; C3-C4-C6-C7 -176°; C4-C6-C7-N8 60°; C6-C7-N8-H34 172°; C10-C11-S12-C13 170°; C2 on C3 axial; C4 on C3 equatorial; S12 on C11 equatorial	6.5
3	C2-C3-C4-C5 -44°; C3-C4-C6-C7 -65°; C4-C6-C7-N8 -59°; C6-C7-N8-H34 77°; C10-C11-S12-C13 68°; C2 on C3 axial; C4 on C3 equatorial; S12 on C11 equatorial	13.8
4	C2-C3-C4-C5 55°; C3-C4-C6-C7 55°; C4-C6-C7-N8 62°; C6-C7-N8-H34 -69°; C10-C11-S12-C13 64°; C2 on C3 axial; C4 on C3 equatorial; S12 on C11 equatorial	15.7